## Calculated bond lengths and angles (isolated molecules, atoms numbered as in the SMILES, hydrogens last)

### C#Cc1nc2ccnc(C=O)c2[nH]1

| bond | length (Å) |
| --- | --- |
| C1#C2 | 1.205 |
| C2-C3 | 1.421 |
| C3:N4 | 1.316 |
| N4:C5 | 1.379 |
| C5:C6 | 1.393 |
| C6:C7 | 1.390 |
| C7:N8 | 1.345 |
| N8:C9 | 1.332 |
| C9-C10 | 1.472 |
| C10=O11 | 1.216 |
| C9:C12 | 1.393 |
| C12:N13 | 1.365 |
| N13:C3 | 1.372 |
| C12:C5 | 1.403 |

| angle | value (degrees) |
| --- | --- |
| C1-C2-C3 | 178.4 |
| C2-C3-N4 | 125.4 |
| C2-C3-N13 | 121.0 |
| N4-C3-N13 | 113.6 |
| C3-N4-C5 | 104.1 |
| N4-C5-C6 | 131.5 |
| N4-C5-C12 | 110.4 |
| C6-C5-C12 | 118.1 |
| C5-C6-C7 | 116.9 |
| C6-C7-N8 | 124.9 |
| C7-N8-C9 | 118.6 |
| N8-C9-C10 | 118.3 |
| N8-C9-C12 | 120.6 |
| C10-C9-C12 | 121.1 |

### C#Cc1nc[nH]c1OC

| bond | length (Å) |
| --- | --- |
| C1#C2 | 1.207 |
| C2-C3 | 1.419 |
| C3:N4 | 1.394 |
| N4:C5 | 1.301 |
| C5:N6 | 1.368 |
| N6:C7 | 1.364 |
| C7-O8 | 1.339 |
| O8-C9 | 1.426 |
| C7:C3 | 1.378 |

| angle | value (degrees) |
| --- | --- |
| C1-C2-C3 | 178.1 |
| C2-C3-N4 | 121.2 |
| C2-C3-C7 | 129.9 |
| N4-C3-C7 | 108.9 |
| C3-N4-C5 | 105.9 |
| N4-C5-N6 | 111.9 |
| C5-N6-C7 | 107.1 |
| N6-C7-O8 | 117.0 |
| N6-C7-C3 | 106.3 |
| O8-C7-C3 | 136.7 |
| C7-O8-C9 | 115.4 |

### C#Cc1ncc(C(=O)O)c2[nH]c(C#N)nc12

| bond | length (Å) |
| --- | --- |
| C1#C2 | 1.206 |
| C2-C3 | 1.428 |
| C3:N4 | 1.337 |
| N4:C5 | 1.343 |
| C5:C6 | 1.390 |
| C6-C7 | 1.467 |
| C7=O8 | 1.212 |
| C7-O9 | 1.338 |
| C6:C10 | 1.395 |
| C10:N11 | 1.360 |
| N11:C12 | 1.375 |
| C12-C13 | 1.428 |
| C13#N14 | 1.157 |
| C12:N15 | 1.309 |
| N15:C16 | 1.380 |
| C16:C3 | 1.405 |
| C16:C10 | 1.399 |

| angle | value (degrees) |
| --- | --- |
| C1-C2-C3 | 178.3 |
| C2-C3-N4 | 118.4 |
| C2-C3-C16 | 120.8 |
| N4-C3-C16 | 120.8 |
| C3-N4-C5 | 119.3 |
| N4-C5-C6 | 125.0 |
| C5-C6-C7 | 125.4 |
| C5-C6-C10 | 115.2 |
| C7-C6-C10 | 119.5 |
| C6-C7-O8 | 122.9 |
| C6-C7-O9 | 113.9 |
| O8-C7-O9 | 123.2 |
| C6-C10-N11 | 133.0 |
| C6-C10-C16 | 121.2 |

### C#Cc1ncc([C@@](N)(O)NC(F)F)nn1

| bond | length (Å) |
| --- | --- |
| C1#C2 | 1.204 |
| C2-C3 | 1.432 |
| C3:N4 | 1.350 |
| N4:C5 | 1.315 |
| C5:C6 | 1.401 |
| C6-C7 | 1.530 |
| C7-N8 | 1.438 |
| C7-O9 | 1.397 |
| C7-N10 | 1.454 |
| N10-C11 | 1.403 |
| C11-F12 | 1.378 |
| C11-F13 | 1.348 |
| C6:N14 | 1.318 |
| N14:N15 | 1.331 |
| N15:C3 | 1.333 |

| angle | value (degrees) |
| --- | --- |
| C1-C2-C3 | 179.6 |
| C2-C3-N4 | 117.3 |
| C2-C3-N15 | 116.3 |
| N4-C3-N15 | 126.4 |
| C3-N4-C5 | 115.0 |
| N4-C5-C6 | 120.7 |
| C5-C6-C7 | 122.5 |
| C5-C6-N14 | 120.7 |
| C7-C6-N14 | 116.8 |
| C6-C7-N8 | 107.4 |
| C6-C7-O9 | 109.4 |
| C6-C7-N10 | 113.3 |
| N8-C7-O9 | 114.7 |
| N8-C7-N10 | 104.7 |